## Conformers (computed, isolated molecules, atoms numbered as in the SMILES, hydrogens last, machine-learned potential, ±0.1 kcal/mol)

### C=CC[C@H](/C=C\CCO)OC=C

conformer: shape | relative energy (kcal/mol)
- 1: C1-C2-C3-C4 119°; C2-C3-C4-C5 -63°; C3-C4-C5-C6 -77°; C5-C6-C7-C8 -118°; C6-C7-C8-O9 69° | 0.00
- 2: C1-C2-C3-C4 -102°; C2-C3-C4-C5 -55°; C3-C4-C5-C6 133°; C5-C6-C7-C8 -97°; C6-C7-C8-O9 71° | 0.79
- 3: C1-C2-C3-C4 -120°; C2-C3-C4-C5 64°; C3-C4-C5-C6 -115°; C5-C6-C7-C8 115°; C6-C7-C8-O9 -67° | 1.35
- 4: C1-C2-C3-C4 -122°; C2-C3-C4-C5 57°; C3-C4-C5-C6 99°; C5-C6-C7-C8 101°; C6-C7-C8-O9 178° | 2.18
- 5: C1-C2-C3-C4 116°; C2-C3-C4-C5 55°; C3-C4-C5-C6 92°; C5-C6-C7-C8 127°; C6-C7-C8-O9 64° | 2.25

### CSCO[C@H]1CCc2nccc(C)c2[C@H]1S(N)(=O)=O

- 1: C1-S2-C3-O4 67°; S2-C3-O4-C5 70°; C3-O4-C5-C6 133°; C14-C15-S16-N17 -54°; C15-S16-N17-H36 103° | 0.00
- 2: C1-S2-C3-O4 -69°; S2-C3-O4-C5 165°; C3-O4-C5-C6 68°; C14-C15-S16-N17 -171°; C15-S16-N17-H36 77°; hydrogen bond N17-H···O4 2.10 Å | 0.05
- 3: C1-S2-C3-O4 68°; S2-C3-O4-C5 60°; C3-O4-C5-C6 67°; C14-C15-S16-N17 59°; C15-S16-N17-H36 51°; hydrogen bond N17-H···O4 2.01 Å | 0.16
- 4: C1-S2-C3-O4 -77°; S2-C3-O4-C5 166°; C3-O4-C5-C6 78°; C14-C15-S16-N17 60°; C15-S16-N17-H36 53°; hydrogen bond N17-H···O4 2.02 Å | 0.30
- 5: C1-S2-C3-O4 69°; S2-C3-O4-C5 -158°; C3-O4-C5-C6 68°; C14-C15-S16-N17 -153°; C15-S16-N17-H36 155°; hydrogen bond N17-H···O4 2.22 Å | 0.53

### CSCO[C@H]1CCc2nccc(C)c2[C@@H]1S(N)(=O)=O

- 1: C1-S2-C3-O4 63°; S2-C3-O4-C5 60°; C3-O4-C5-C6 65°; C14-C15-S16-N17 -64°; C15-S16-N17-H36 109° | 0.00
- 2: C1-S2-C3-O4 59°; S2-C3-O4-C5 89°; C3-O4-C5-C6 157°; C14-C15-S16-N17 -44°; C15-S16-N17-H36 -134° | 0.14
- 3: C1-S2-C3-O4 -65°; S2-C3-O4-C5 -66°; C3-O4-C5-C6 160°; C14-C15-S16-N17 171°; C15-S16-N17-H36 105° | 0.18
- 4: C1-S2-C3-O4 -65°; S2-C3-O4-C5 -71°; C3-O4-C5-C6 153°; C14-C15-S16-N17 53°; C15-S16-N17-H36 -105° | 1.02